# Electron affinities of radicals (calculated, gas phase, 298.15 K, ±0.4 kcal/mol)

| radical | anion | electron affinity (kcal/mol) |
| --- | --- | --- |
| [NH]C(CCl)CCO | [NH-]C(CCl)CCO | 43.0 |
| NC(CCl)CC[O] | NC(CCl)CC[O-] | 53.8 |
| NC([CH]C(=O)O)CF | NC([CH-]C(=O)O)CF | 49.9 |
| NC(CF)CC([O])=O | NC(CF)CC(=O)[O-] | 86.5 |